# Computed deprotonation enthalpies (isolated molecules, 298.15 K, ±2 kJ/mol)

## CS(=O)(=O)c1cc(C=O)oc1C1CC1

ion formed: atom, deprotonation enthalpy (kJ/mol)
[CH2-]S(=O)(=O)c1cc(C=O)oc1C1CC1: C, 1492

## O=C(O)C=COC(F)(F)F

O=C([O-])C=COC(F)(F)F: O, 1407

## COC(=O)CC(C(=O)O)C(C)(C)C

COC(=O)CC(C(=O)[O-])C(C)(C)C: O, 1426
COC(=O)[CH-]C(C(=O)O)C(C)(C)C: C, 1464
COC(=O)C[C-](C(=O)O)C(C)(C)C: C, 1521

## CN(C)c1c[nH]c2cc(S)ccc12

CN(C)c1c[nH]c2cc([S-])ccc12: S, 1428
CN(C)c1c[n-]c2cc(S)ccc12: N, 1443

## C=CC=C(Cl)C(=O)C(C)C

C=CC=C(Cl)C(=O)[C-](C)C: C, 1500

## COC(Br)CO

COC(Br)C[O-]: O, 1516

## NC(=O)C1CN(O)CCO1

[NH-]C(=O)C1CN(O)CCO1: N, 1509
NC(=O)C1CN([O-])CCO1: O, 1538
NC(=O)[C-]1CN(O)CCO1: C, 1556